# Conformers (calculated, gas phase, atoms numbered as in the SMILES, hydrogens last, ±0.1 kcal/mol)

## CSc1ccc(C(F)F)c(N(CF)C(F)F)c1

conformer,shape,energy above the lowest (kcal/mol)
1,C1-S2-C3-C4 -176°; C5-C6-C7-F8 -107°; C6-C10-N11-C12 -104°; C10-N11-C12-F13 -73°; C10-N11-C14-F15 -60°,0.00
2,C1-S2-C3-C4 0°; C5-C6-C7-F8 -109°; C6-C10-N11-C12 -104°; C10-N11-C12-F13 -74°; C10-N11-C14-F15 -59°,0.60
3,C1-S2-C3-C4 179°; C5-C6-C7-F8 -101°; C6-C10-N11-C12 -94°; C10-N11-C12-F13 -65°; C10-N11-C14-F15 85°,0.64
4,C1-S2-C3-C4 2°; C5-C6-C7-F8 -106°; C6-C10-N11-C12 -105°; C10-N11-C12-F13 -70°; C10-N11-C14-F15 -177°,2.18

## CSc1ccc(C(F)F)cc1N

conformer,shape,energy above the lowest (kcal/mol)
1,C1-S2-C3-C4 -108°; C5-C6-C7-F8 -149°; C10-C11-N12-H20 -25°,0.00
2,C1-S2-C3-C4 73°; C5-C6-C7-F8 -155°; C10-C11-N12-H20 -29°,1.20

## CSc1ccc(C(N)=O)c(NCc2ncc[nH]2)c1/C=N/O

conformer,shape,energy above the lowest (kcal/mol)
1,C1-S2-C3-C4 -118°; C5-C6-C7-N8 162°; C6-C7-N8-H27 -7°; C6-C10-N11-C12 -76°; C10-N11-C12-C13 171°; hydrogen bond N11-H···N20 1.94 Å,0.00
2,C1-S2-C3-C4 117°; C5-C6-C7-N8 -154°; C6-C7-N8-H27 -20°; C6-C10-N11-C12 88°; C10-N11-C12-C13 -85°; hydrogen bond N11-H···N20 2.00 Å,0.76
3,C1-S2-C3-C4 -116°; C5-C6-C7-N8 154°; C6-C7-N8-H27 12°; C6-C10-N11-C12 -72°; C10-N11-C12-C13 -53°; hydrogen bond N11-H···N20 1.97 Å,0.77
4,C1-S2-C3-C4 -79°; C5-C6-C7-N8 -63°; C6-C7-N8-H27 -13°; C6-C10-N11-C12 81°; C10-N11-C12-C13 -155°; hydrogen bond N11-H···N20 1.98 Å; hydrogen bond N17-H···O9 2.03 Å,1.87
5,C1-S2-C3-C4 -108°; C5-C6-C7-N8 -149°; C6-C7-N8-H27 -15°; C6-C10-N11-C12 69°; C10-N11-C12-C13 -176°; hydrogen bond N11-H···N20 1.87 Å,2.22

## CSc1ccc(C(N)=O)c(NCc2ncc[nH]2)c1/C=N\O

conformer,shape,energy above the lowest (kcal/mol)
1,C1-S2-C3-C4 -116°; C5-C6-C7-N8 155°; C6-C7-N8-H27 12°; C6-C10-N11-C12 -75°; C10-N11-C12-C13 -59°; hydrogen bond N11-H···O21 2.16 Å,0.00
2,C1-S2-C3-C4 -113°; C5-C6-C7-N8 23°; C6-C7-N8-H27 174°; C6-C10-N11-C12 -116°; C10-N11-C12-C13 -167°; hydrogen bond N11-H···O9 1.89 Å; hydrogen bond N17-H···O21 2.07 Å,1.36
3,C1-S2-C3-C4 -109°; C5-C6-C7-N8 50°; C6-C7-N8-H27 -179°; C6-C10-N11-C12 52°; C10-N11-C12-C13 -149°; hydrogen bond N17-H···O9 1.98 Å,1.55
4,C1-S2-C3-C4 -16°; C5-C6-C7-N8 -151°; C6-C7-N8-H27 25°; C6-C10-N11-C12 -129°; C10-N11-C12-C13 115°; hydrogen bond N8-H···N14 1.97 Å,2.48
5,C1-S2-C3-C4 75°; C5-C6-C7-N8 -27°; C6-C7-N8-H27 -174°; C6-C10-N11-C12 -110°; C10-N11-C12-C13 -156°; hydrogen bond N11-H···O9 1.92 Å,3.83

## CSc1ccc(C)c2nc(CCO)oc12

conformer,shape,energy above the lowest (kcal/mol)
1,C1-S2-C3-C4 126°; N9-C10-C11-C12 -15°; C10-C11-C12-O13 63°; C11-C12-O13-H28 -62°; hydrogen bond O13-H···N9 2.12 Å,0.00
2,C1-S2-C3-C4 -127°; N9-C10-C11-C12 -10°; C10-C11-C12-O13 63°; C11-C12-O13-H28 -64°; hydrogen bond O13-H···N9 2.15 Å,0.31
3,C1-S2-C3-C4 -123°; N9-C10-C11-C12 -119°; C10-C11-C12-O13 -72°; C11-C12-O13-H28 60°,2.49
4,C1-S2-C3-C4 2°; N9-C10-C11-C12 -123°; C10-C11-C12-O13 -74°; C11-C12-O13-H28 59°,2.62
5,C1-S2-C3-C4 -127°; N9-C10-C11-C12 -7°; C10-C11-C12-O13 179°; C11-C12-O13-H28 -179°,3.42

## CSc1ccc(/C=C/NC(C)=O)c(Nc2nnno2)c1CCO

conformer,shape,energy above the lowest (kcal/mol)
1,C1-S2-C3-C4 -1°; C5-C6-C7-C8 -150°; C7-C8-N9-C10 175°; C8-N9-C10-C11 0°; C6-C13-N14-C15 58°; hydrogen bond N14-H···O23 1.97 Å,0.00
2,C1-S2-C3-C4 -2°; C5-C6-C7-C8 29°; C7-C8-N9-C10 -177°; C8-N9-C10-C11 0°; C6-C13-N14-C15 69°; hydrogen bond N14-H···O23 1.96 Å,0.03
3,C1-S2-C3-C4 -72°; C5-C6-C7-C8 -20°; C7-C8-N9-C10 -179°; C8-N9-C10-C11 -180°; C6-C13-N14-C15 -71°; hydrogen bond N14-H···O23 1.93 Å,0.33
4,C1-S2-C3-C4 -91°; C5-C6-C7-C8 -147°; C7-C8-N9-C10 -1°; C8-N9-C10-C11 175°; C6-C13-N14-C15 58°; hydrogen bond N14-H···O23 1.97 Å,2.41
5,C1-S2-C3-C4 1°; C5-C6-C7-C8 -21°; C7-C8-N9-C10 -179°; C8-N9-C10-C11 -176°; C6-C13-N14-C15 -70°,3.14